## Calculated electron affinities of radicals (gas phase, 298.15 K, from a machine-learned potential, ±2 kJ/mol)

radical	anion	electron affinity (kJ/mol)
CC(C[N]O)C1CCC(P(C)C)O1	CC(C[N-]O)C1CCC(P(C)C)O1	56.0
CC(CN[O])C1CCC(P(C)C)O1	CC(CN[O-])C1CCC(P(C)C)O1	67.8
CCc1ccc([NH])c2ccccc12	CCc1ccc([NH-])c2ccccc12	167.3
[O]C(=O)c1cc(F)cc(S)c1	O=C([O-])c1cc(F)cc(S)c1	380.6
O=C(O)c1cc(F)cc([S])c1	O=C(O)c1cc(F)cc([S-])c1	276.8
[CH2]C(=O)OC(=O)CC(=O)CO	[CH2-]C(=O)OC(=O)CC(=O)CO	279.6
CC(=O)OC(=O)[CH]C(=O)CO	CC(=O)OC(=O)[CH-]C(=O)CO	344.6
CC(=O)OC(=O)CC(=O)[CH]O	CC(=O)OC(=O)CC(=O)[CH-]O	207.4
CC(=O)OC(=O)CC(=O)C[O]	CC(=O)OC(=O)CC(=O)C[O-]	265.6
C[CH]C(=O)C1CC1	C[CH-]C(=O)C1CC1	157.2
CCC(=O)[C]1CC1	CCC(=O)[C-]1CC1	163.2
[C]#Cc1ccc2nc(Cl)[nH]c2c1	[C-]#Cc1ccc2nc(Cl)[nH]c2c1	315.2
C#Cc1ccc2c(c1)[N]C(Cl)=N2	C#Cc1ccc2nc(Cl)[n-]c2c1	348.7
CC(C)C[N]C(=O)CC(C)C	CC(C)C[N-]C(=O)CC(C)C	264.6
CC(C)[CH]C(=O)NCC(C)C	CC(C)[CH-]C(=O)NCC(C)C	139.0
CC(C)(C)[CH]C(=O)Nc1cccc(C=O)c1	CC(C)(C)[CH-]C(=O)Nc1cccc(C=O)c1	207.8
CC(C)(C)CC(=O)[N]c1cccc(C=O)c1	CC(C)(C)CC(=O)[N-]c1cccc(C=O)c1	301.5